Calculated vibrations of CO[C@]1(NC(=O)[C@@H]2CCC[C@H]3CC[C@H]32)CCCNC1, C15H26N2O2 (isolated molecules, harmonic)

Vibrational wavenumbers, cm⁻¹: 16, 29, 66, 76, 88, 130, 154, 161, 195, 205, 213, 229, 258, 282, 316, 322, 338, 363, 372, 402, 433, 456, 462, 484, 496, 498, 549, 615, 622, 663, 717, 755, 784, 788, 800, 807, 865, 877, 879, 900, 908, 931, 935, 940, 962, 967, 978, 990, 1007, 1023, 1037, 1071, 1072, 1083, 1088, 1091, 1130, 1151, 1152, 1160, 1173, 1175, 1183, 1199, 1206, 1210, 1214, 1228, 1237, 1255, 1258, 1270, 1281, 1285, 1300, 1316, 1317, 1324, 1345, 1348, 1371, 1375, 1380, 1387, 1391, 1398, 1415, 1424, 1481, 1482, 1484, 1486, 1490, 1493, 1493, 1500, 1502, 1505, 1510, 1512, 1516, 1551, 1738, 2945, 2990, 3010, 3013, 3027, 3034, 3037, 3045, 3049, 3056, 3060, 3063, 3069, 3074, 3084, 3087, 3088, 3094, 3096, 3108, 3109, 3123, 3142, 3151, 3544, 3604
Zero-point energy: 254.5 kcal/mol
Entropy at 298.15 K (vibrations below 60 cm^-1 counted as 60): 562.4 J/(mol K)
Rotational constants (GHz): 0.707, 0.229, 0.203